# Bond lengths and angles, computed (isolated molecules, atoms numbered as in the SMILES, hydrogens last)

## CC#C[C@H](O)[C@@H](O)CCC(C)=O

bond	length (Å)
C1-C2	1.461
C2#C3	1.208
C3-C4	1.477
C4-O5	1.406
C4-C6	1.539
C6-O7	1.419
C6-C8	1.527
C8-C9	1.522
C9-C10	1.510
C10-C11	1.504
C10=O12	1.215

angle	value (degrees)
C1-C2-C3	177.4
C2-C3-C4	178.1
C3-C4-O5	113.4
C3-C4-C6	111.4
O5-C4-C6	112.1
C4-C6-O7	110.0
C4-C6-C8	116.1
O7-C6-C8	111.6
C6-C8-C9	116.7
C8-C9-C10	115.8
C9-C10-C11	116.0
C9-C10-O12	122.7
C11-C10-O12	121.2

## CS/C=C\CN

bond	length (Å)
C1-S2	1.802
S2-C3	1.752
C3=C4	1.337
C4-C5	1.493
C5-N6	1.464

angle	value (degrees)
C1-S2-C3	99.2
S2-C3-C4	124.5
C3-C4-C5	125.3
C4-C5-N6	109.6

## C[Si](C)(C)CC(O)(O)C(N)=O

bond	length (Å)
C1-Si2	1.866
Si2-C3	1.871
Si2-C4	1.864
Si2-C5	1.894
C5-C6	1.520
C6-O7	1.398
C6-O8	1.410
C6-C9	1.541
C9-N10	1.345
C9=O11	1.221

angle	value (degrees)
C1-Si2-C3	109.1
C1-Si2-C4	110.1
C1-Si2-C5	109.8
C3-Si2-C4	109.8
C3-Si2-C5	105.9
C4-Si2-C5	112.0
Si2-C5-C6	115.6
C5-C6-O7	112.3
C5-C6-O8	107.5
C5-C6-C9	110.5
O7-C6-O8	109.4
O7-C6-C9	106.8
O8-C6-C9	110.3
C6-C9-N10	115.2

## N#C[C@H](CN)c1ccc(F)cc1

bond	length (Å)
N1#C2	1.157
C2-C3	1.464
C3-C4	1.554
C4-N5	1.444
C3-C6	1.512
C6:C7	1.392
C7:C8	1.391
C8:C9	1.381
C9-F10	1.341
C9:C11	1.384
C11:C12	1.388
C12:C6	1.395

angle	value (degrees)
N1-C2-C3	176.4
C2-C3-C4	108.7
C2-C3-C6	112.0
C4-C3-C6	111.5
C3-C4-N5	115.9
C3-C6-C7	122.3
C3-C6-C12	118.6
C7-C6-C12	119.0
C6-C7-C8	120.7
C7-C8-C9	118.6
C8-C9-F10	119.0
C8-C9-C11	122.2
F10-C9-C11	118.8
C9-C11-C12	118.4

## CN(C)[C@H](Br)N(C(=O)C1CCCCC1)c1c(NO)n[nH]c1NN

bond	length (Å)
C1-N2	1.464
N2-C3	1.461
N2-C4	1.396
C4-Br5	2.122
C4-N6	1.413
N6-C7	1.406
C7=O8	1.213
C7-C9	1.511
C9-C10	1.536
C10-C11	1.524
C11-C12	1.525
C12-C13	1.525
C13-C14	1.525
N6-C15	1.410
C15:C16	1.415
C16-N17	1.406
N17-O18	1.449
C16:N19	1.320
N19:N20	1.363
N20:C21	1.345
C21-N22	1.374
N22-N23	1.414
C14-C9	1.527
C21:C15	1.385

angle	value (degrees)
C1-N2-C3	109.9
C1-N2-C4	118.7
C3-N2-C4	111.3
N2-C4-Br5	111.1
N2-C4-N6	118.6
Br5-C4-N6	107.3
C4-N6-C7	115.2
C4-N6-C15	123.3
C7-N6-C15	121.3
N6-C7-O8	120.5
N6-C7-C9	117.5
O8-C7-C9	121.9
C7-C9-C10	108.5
C7-C9-C14	110.6